Computed enthalpies of homolysis (gas phase, 298.15 K, machine-learned potential, ±0.02 eV)

ONc1cnccn1

{"bond": "C-H", "radicals_formed": "ONc1cn[c]cn1 + [H]", "enthalpy_of_homolysis_ev": 4.727}
{"bond": "C-H", "radicals_formed": "ONc1cnc[c]n1 + [H]", "enthalpy_of_homolysis_ev": 4.684}
{"bond": "C-H", "radicals_formed": "ONc1[c]nccn1 + [H]", "enthalpy_of_homolysis_ev": 4.658}
{"bond": "C-N", "radicals_formed": "[NH]O + [c]1cnccn1", "enthalpy_of_homolysis_ev": 3.649}
{"bond": "N-H", "radicals_formed": "O[N]c1cnccn1 + [H]", "enthalpy_of_homolysis_ev": 3.301}
{"bond": "O-H", "radicals_formed": "[O]Nc1cnccn1 + [H]", "enthalpy_of_homolysis_ev": 3.172}
{"bond": "N-O", "radicals_formed": "[OH] + [NH]c1cnccn1", "enthalpy_of_homolysis_ev": 2.296}

ONc1cncnc1

{"bond": "C-H", "radicals_formed": "ONc1cn[c]nc1 + [H]", "enthalpy_of_homolysis_ev": 4.765}
{"bond": "C-H", "radicals_formed": "ONc1[c]ncnc1 + [H]", "enthalpy_of_homolysis_ev": 4.578}
{"bond": "C-N", "radicals_formed": "[NH]O + [c]1cncnc1", "enthalpy_of_homolysis_ev": 3.662}
{"bond": "N-H", "radicals_formed": "O[N]c1cncnc1 + [H]", "enthalpy_of_homolysis_ev": 3.241}
{"bond": "O-H", "radicals_formed": "[O]Nc1cncnc1 + [H]", "enthalpy_of_homolysis_ev": 3.178}
{"bond": "N-O", "radicals_formed": "[OH] + [NH]c1cncnc1", "enthalpy_of_homolysis_ev": 2.194}